# Calculated electron affinities of radicals (gas phase, 298.15 K, ±1.9 kJ/mol)

radical: anion, electron affinity (kJ/mol)
CSC[N]C(C)=O: CSC[N-]C(C)=O, 281.0
[CH2]C(=O)NCSC: [CH2-]C(=O)NCSC, 168.5
N#C[CH]C(=O)NCCN: N#C[CH-]C(=O)NCCN, 257.4
N#CCC(=O)[N]CCN: N#CCC(=O)[N-]CCN, 329.3
N#C[CH]C(=O)NCF: N#C[CH-]C(=O)NCF, 287.9
N#CCC(=O)[N]CF: N#CCC(=O)[N-]CF, 359.3
N#C[CH]C(=O)NCS: N#C[CH-]C(=O)NCS, 282.3
N#CCC(=O)[N]CS: N#CCC(=O)[N-]CS, 349.6
N#CCC(=O)NC[S]: N#CCC(=O)NC[S-], 272.7
N#C[CH]NC(=O)CBr: N#C[CH-]NC(=O)CBr, 182.7
N#CC[N]C(=O)CBr: N#CC[N-]C(=O)CBr, 364.0
N#CCNC(=O)[CH]Br: N#CCNC(=O)[CH-]Br, 222.2
N#C[CH]NC(=O)CC=O: N#C[CH-]NC(=O)CC=O, 187.7
N#CC[N]C(=O)CC=O: N#CC[N-]C(=O)CC=O, 363.5
N#CCNC(=O)[CH]C=O: N#CCNC(=O)[CH-]C=O, 319.1
N#C[CH]NC(=O)CCO: N#C[CH-]NC(=O)CCO, 185.4
N#CC[N]C(=O)CCO: N#CC[N-]C(=O)CCO, 368.1
N#CCNC(=O)[CH]CO: N#CCNC(=O)[CH-]CO, 219.2
N#C[CH]NC(=O)CCl: N#C[CH-]NC(=O)CCl, 180.8
N#CC[N]C(=O)CCl: N#CC[N-]C(=O)CCl, 360.2
N#CCNC(=O)[CH]Cl: N#CCNC(=O)[CH-]Cl, 213.4